Conformers (calculated, gas phase, atoms numbered as in the SMILES, hydrogens last, machine-learned potential, ±0.1 kcal/mol)

N#C/C=C\C=N\c1cccs1:

| conformer | shape | ΔE (kcal/mol) |
| --- | --- | --- |
| 1 | C3-C4-C5-N6 -179°; C5-N6-C7-C8 -16° | 0.00 |
| 2 | C3-C4-C5-N6 5°; C5-N6-C7-C8 23° | 4.66 |

CCOc1c(C=O)c(OC(=O)c2ncco2)cc(N)c1OC:

| conformer | shape | ΔE (kcal/mol) |
| --- | --- | --- |
| 1 | C1-C2-O3-C4 -176°; C2-O3-C4-C5 -100°; C4-C5-C6-O7 176°; C5-C8-O9-C10 71°; C8-O9-C10-O11 14° | 0.00 |
| 2 | C1-C2-O3-C4 -177°; C2-O3-C4-C5 -103°; C4-C5-C6-O7 176°; C5-C8-O9-C10 71°; C8-O9-C10-O11 13° | 0.21 |
| 3 | C1-C2-O3-C4 -177°; C2-O3-C4-C5 -108°; C4-C5-C6-O7 -177°; C5-C8-O9-C10 -69°; C8-O9-C10-O11 -13° | 0.22 |
| 4 | C1-C2-O3-C4 -176°; C2-O3-C4-C5 -103°; C4-C5-C6-O7 177°; C5-C8-O9-C10 71°; C8-O9-C10-O11 15° | 0.76 |

CN(C)COC(=O)NCC(C)(C)C:

| conformer | shape | ΔE (kcal/mol) |
| --- | --- | --- |
| 1 | C1-N2-C4-O5 62°; N2-C4-O5-C6 99°; C4-O5-C6-O7 5°; O5-C6-N8-C9 -176°; C6-N8-C9-C10 100° | 0.00 |
| 2 | C1-N2-C4-O5 -65°; N2-C4-O5-C6 172°; C4-O5-C6-O7 -1°; O5-C6-N8-C9 176°; C6-N8-C9-C10 -100° | 0.92 |
| 3 | C1-N2-C4-O5 69°; N2-C4-O5-C6 -99°; C4-O5-C6-O7 1°; O5-C6-N8-C9 3°; C6-N8-C9-C10 -105° | 1.19 |
| 4 | C1-N2-C4-O5 -64°; N2-C4-O5-C6 -178°; C4-O5-C6-O7 1°; O5-C6-N8-C9 -6°; C6-N8-C9-C10 -98° | 1.91 |

FC(F)(F)[C@H]1C[C@@H](NCC2CCCCCC2)O1:

| conformer | shape | ΔE (kcal/mol) |
| --- | --- | --- |
| 1 | F1-C2-C5-C6 -167°; C6-C7-N8-C9 171°; C7-N8-C9-C10 178°; N8-C9-C10-C11 -65° | 0.00 |
| 2 | F1-C2-C5-C6 -169°; C6-C7-N8-C9 172°; C7-N8-C9-C10 170°; N8-C9-C10-C11 -174° | 0.25 |
| 3 | F1-C2-C5-C6 -168°; C6-C7-N8-C9 60°; C7-N8-C9-C10 -165°; N8-C9-C10-C11 -62° | 1.92 |
| 4 | F1-C2-C5-C6 -48°; C6-C7-N8-C9 174°; C7-N8-C9-C10 100°; N8-C9-C10-C11 -64° | 1.93 |
| 5 | F1-C2-C5-C6 -48°; C6-C7-N8-C9 169°; C7-N8-C9-C10 58°; N8-C9-C10-C11 -96° | 2.89 |

Cc1cccc(NS(=O)(=O)[C@H]2C[C@H]3COC[C@@H]3O2)c1:

| conformer | shape | ΔE (kcal/mol) |
| --- | --- | --- |
| 1 | C5-C6-N7-S8 113°; C6-N7-S8-O9 -172°; N7-S8-C11-C12 -175° | 0.00 |
| 2 | C5-C6-N7-S8 113°; C6-N7-S8-O9 57°; N7-S8-C11-C12 -174° | 0.00 |
| 3 | C5-C6-N7-S8 -67°; C6-N7-S8-O9 -172°; N7-S8-C11-C12 -175° | 0.05 |
| 4 | C5-C6-N7-S8 142°; C6-N7-S8-O9 -11°; N7-S8-C11-C12 178° | 2.42 |
| 5 | C5-C6-N7-S8 -41°; C6-N7-S8-O9 -11°; N7-S8-C11-C12 178° | 2.64 |

c1cnnc(CN[C@]23CCCCCC[C@H]2CC3)c1:

| conformer | shape | ΔE (kcal/mol) |
| --- | --- | --- |
| 1 | N4-C5-C6-N7 -124°; C5-C6-N7-C8 -172°; C6-N7-C8-C9 -54° | 0.00 |
| 2 | N4-C5-C6-N7 -96°; C5-C6-N7-C8 178°; C6-N7-C8-C9 -171° | 2.29 |
| 3 | N4-C5-C6-N7 -44°; C5-C6-N7-C8 161°; C6-N7-C8-C9 86°; hydrogen bond N7-H···N4 2.21 Å | 3.79 |
| 4 | N4-C5-C6-N7 -130°; C5-C6-N7-C8 99°; C6-N7-C8-C9 -64° | 4.35 |
| 5 | N4-C5-C6-N7 117°; C5-C6-N7-C8 -175°; C6-N7-C8-C9 -63° | 4.38 |